Tautomers (calculated, isolated molecules, 298.15 K, ±0.5 kcal/mol)

tautomer A: tautomer B | ΔH (A to B) (kcal/mol) | ΔG (A to B) (kcal/mol) | B at equilibrium (%)
- CSC1CC(C(C)C)CCC1=O: CSC1=C(O)CCC(C(C)C)C1 | 4.5 | 4.7 | <1
- CSC1CC(C(C)C)CCC1=O: CSC1CC(C(C)C)CC=C1O | 8.1 | 8.6 | <1